Computed heats of reaction (isolated molecules, 298.15 K, ±2 to 5 kJ/mol):

{"reaction": "CC(=O)CCSCc1cccs1 + hydrogen peroxide (OO) ⇌ CC(=O)CCS(=O)Cc1cccs1 + water (O)", "reaction_enthalpy_kj_per_mol": -217}
{"reaction": "CC(=O)CCC(C)F + methanol (CO) ⇌ COC(C)(O)CCC(C)F", "reaction_enthalpy_kj_per_mol": -31}
{"reaction": "CC(=O)Oc1cccc(NCC(C)C)c1 + water (O) ⇌ acetic acid (CC(=O)O) + CC(C)CNc1cccc(O)c1", "reaction_enthalpy_kj_per_mol": -11}
{"reaction": "Clc1cc2ccccc2[nH]1 + nitric acid (O[N+](=O)[O-]) ⇌ O=[N+]([O-])c1ccc2cc(Cl)[nH]c2c1 + water (O)", "reaction_enthalpy_kj_per_mol": -132}
{"reaction": "Cc1ccc(C2OC2c2ccc(Cl)cc2)cc1 + chlorine (ClCl) ⇌ ClCc1ccc(C2OC2c2ccc(Cl)cc2)cc1 + hydrogen chloride (Cl)", "reaction_enthalpy_kj_per_mol": -107}
{"reaction": "CN(C)C(=O)CCN + methane (C) ⇌ CCC(=O)N(C)C + methylamine (CN)", "reaction_enthalpy_kj_per_mol": 27}
{"reaction": "Sc1csc(Cc2ccccc2)n1 + methane (C) ⇌ toluene (Cc1ccccc1) + Cc1nc(S)cs1", "reaction_enthalpy_kj_per_mol": 10}
{"reaction": "COC1CCCC(C(F)(F)F)C1 + chlorine (ClCl) ⇌ COC1CCC(Cl)C(C(F)(F)F)C1 + hydrogen chloride (Cl)", "reaction_enthalpy_kj_per_mol": -120}
{"reaction": "NC(=O)C=CC=Cc1ccc(F)c(Br)c1 + water (O) ⇌ NC(=O)C=CC(O)Cc1ccc(F)c(Br)c1", "reaction_enthalpy_kj_per_mol": -12}
{"reaction": "OB(O)c1scc2c1N(CNc1cnsn1)CCC2 + nitric acid (O[N+](=O)[O-]) ⇌ O=[N+]([O-])c1sc(B(O)O)c2c1CCCN2CNc1cnsn1 + water (O)", "reaction_enthalpy_kj_per_mol": -103}
{"reaction": "COC(=C=O)CC1CCC1 + chlorine (ClCl) ⇌ COC(=C=O)CC1CC(Cl)C1 + hydrogen chloride (Cl)", "reaction_enthalpy_kj_per_mol": -134}
{"reaction": "CN(C)C(N)C(=O)NCCN + chlorine (ClCl) ⇌ CN(C)C(N)C(=O)NCC(N)Cl + hydrogen chloride (Cl)", "reaction_enthalpy_kj_per_mol": -150}